## Calculated reaction thermochemistry (isolated molecules, 298.15 K, ±0.7 kcal/mol)

| reaction | type | reaction enthalpy (kcal/mol) | ΔG (kcal/mol) |
| --- | --- | --- | --- |
| CON1CCOC(SC)C1 + ClCl (chlorine) -> CON1CCOC(SC)C1Cl + Cl (hydrogen chloride) | chlorination of a saturated carbon | -31.2 | -30.6 |
| CON1CCOC(SC)C1 + OO (hydrogen peroxide) -> CON1CCOC(S(C)=O)C1 + O (water) | oxidation of the sulfur atom with hydrogen peroxide | -50.1 | -48.6 |